**Calculated geometry (gas phase, Å, at the energy minimum)**

20
C5H8N4O2S
H 2.284 -1.019 -1.292
H 1.476 1.182 -2.077
H -2.053 -0.235 2.638
H 2.089 -1.937 0.118
H -0.463 -1.007 2.547
O 1.740 -0.026 1.849
N -1.484 0.259 -1.984
H -3.237 -0.196 0.702
C -0.263 0.356 -1.462
S 1.682 0.224 0.451
N 0.759 0.535 -2.374
N -2.524 0.044 -1.187
C -1.091 0.014 0.762
H 0.393 0.726 -3.294
N 2.374 -1.055 -0.283
O 2.272 1.389 -0.126
C -1.041 -0.135 2.254
C -2.338 -0.048 0.119
H -0.566 0.725 2.719
C -0.008 0.205 -0.079
SMILES: Cc1cnnc(N)c1S(N)(=O)=O

24
C9H10O4S
H -3.866 -3.045 -1.551
C 1.961 -0.165 0.622
H -3.677 -2.765 1.159
H -0.061 0.196 -1.270
H 0.438 -1.420 1.225
H 3.416 2.163 1.625
O 1.721 1.515 -1.369
H 2.686 -0.630 1.276
S 2.650 1.135 -0.342
O -2.123 -1.471 0.722
C -1.534 -1.035 -0.430
C 2.772 2.467 0.805
C 0.702 -0.599 0.568
H 3.225 3.289 0.254
C -3.117 -2.326 0.355
H -1.902 1.587 -0.213
C -2.142 -1.591 -1.507
H -1.879 -1.424 -2.536
O -0.452 1.909 1.144
C -3.178 -2.437 -0.992
O 3.977 0.727 -0.698
H 1.775 2.722 1.151
C -0.422 -0.060 -0.272
C -0.969 1.258 0.276
SMILES: CS(=O)(=O)/C=C\[C@H](C=O)c1ccco1

23
C6H14N2O
H -1.628 1.341 3.300
C -0.952 0.220 1.628
C -1.706 1.390 2.218
H 0.990 -1.877 1.246
H -0.285 0.814 -2.694
H -1.341 2.351 1.865
H 1.688 -0.386 -2.058
C 1.212 0.327 -1.377
H -0.360 1.401 0.082
H 2.003 0.896 -0.887
H -1.290 -0.839 -1.536
N -0.196 0.518 0.540
C 1.485 -1.279 0.488
H -1.101 -1.947 -0.176
H 0.876 1.943 -2.588
C 0.464 -0.473 -0.307
N 0.333 1.285 -2.047
O -1.033 -0.899 2.111
H 2.033 -1.939 -0.185
H -0.067 -2.122 -1.603
H 2.195 -0.612 0.976
C -0.564 -1.403 -0.950
H -2.758 1.291 1.954
SMILES: CC(=O)NC(C)(C)CN

27
C7H15N3O2
H -1.486 0.112 1.026
H -2.734 -0.474 -0.938
H 0.685 -1.041 -2.191
C -1.790 1.912 -0.125
C -1.653 -0.373 -1.046
N 1.964 1.923 1.324
C 0.522 -1.490 -1.208
H 1.088 -2.420 -1.176
H -1.342 -2.348 -1.846
C 1.139 -0.562 -0.173
H -1.467 0.121 -2.005
H 3.734 1.886 0.755
N 1.519 -1.272 1.041
H -1.585 2.602 0.690
N 0.317 0.645 0.065
O 2.951 1.437 0.431
H -1.173 -2.239 -0.097
H -2.872 1.804 -0.199
C -0.967 -1.723 -1.034
H 2.054 -0.622 1.611
H 2.096 -0.222 -0.560
H 0.417 -2.449 2.037
H -1.421 2.357 -1.049
C -1.163 0.537 0.069
C 0.784 1.502 1.044
O 0.338 -1.515 1.831
H 0.044 1.909 1.720
SMILES: C[C@H]1CCC[C@H](NO)N1/C=N\O